Reaction energies, calculated (gas phase, 298.15 K, from a machine-learned potential, ±3 kJ/mol)

reaction: ΔH (kJ/mol)
CC(C)(C)c1ccccc1C#N + C = CC + CC(C)c1ccccc1C#N: 9
CC(C)(C)c1ccccc1C(F)(F)F + ClCl = CC(C)(CCl)c1ccccc1C(F)(F)F + Cl: -120
CC(C)(C)c1ccccc1C=O + OO = CC(C)(C)c1ccccc1C(=O)O + O: -360
CC(C)(C)c1ccccc1CO + ClCl = CC(C)(C)c1ccc(Cl)cc1CO + Cl: -124
CC(C)(C)c1ccccc1Cc1ccccc1 + C = CC + CC(C)c1ccccc1Cc1ccccc1: -7
CC(C)(C)c1ccccc1F + ClCl = CC(C)(C)c1ccc(Cl)cc1F + Cl: -121
CC(C)(C)c1ccccc1N + O[N+](=O)[O-] = CC(C)(C)c1cc([N+](=O)[O-])ccc1N + O: -140
CC(C)c1ccccc1Br + O[N+](=O)[O-] = CC(C)c1ccc([N+](=O)[O-])cc1Br + O: -123